**Deprotonation enthalpies (calculated, isolated molecules, 298.15 K, from a machine-learned potential, ±2 kJ/mol)**

O=C(O)c1ccc2ccccc2c1

ion formed,atom,deprotonation enthalpy (kJ/mol)
O=C([O-])c1ccc2ccccc2c1,O,1415

O=C(O)c1cccc2ccc(Br)cc12

ion formed,atom,deprotonation enthalpy (kJ/mol)
O=C([O-])c1cccc2ccc(Br)cc12,O,1398

O=C(O)c1cccc2ccc(Cl)cc12

ion formed,atom,deprotonation enthalpy (kJ/mol)
O=C([O-])c1cccc2ccc(Cl)cc12,O,1400

O=C(O)c1cccc2ccc(S)cc12

ion formed,atom,deprotonation enthalpy (kJ/mol)
O=C(O)c1cccc2ccc([S-])cc12,S,1397
O=C([O-])c1cccc2ccc(S)cc12,O,1403

O=C(O)c1cccc2ccc([N+](=O)[O-])cc12

ion formed,atom,deprotonation enthalpy (kJ/mol)
O=C([O-])c1cccc2ccc([N+](=O)[O-])cc12,O,1381

O=Cc1ccc2cccc(C(=O)O)c2c1

ion formed,atom,deprotonation enthalpy (kJ/mol)
O=Cc1ccc2cccc(C(=O)[O-])c2c1,O,1386

O=Cc1ccc2cccc(CO)c2c1

ion formed,atom,deprotonation enthalpy (kJ/mol)
O=Cc1ccc2cccc(C[O-])c2c1,O,1510

O=Cc1ccc2cccc(S)c2c1

ion formed,atom,deprotonation enthalpy (kJ/mol)
O=Cc1ccc2cccc([S-])c2c1,S,1369

O=Cc1cccc2ccc(C(=O)O)cc12

ion formed,atom,deprotonation enthalpy (kJ/mol)
O=Cc1cccc2ccc(C(=O)[O-])cc12,O,1399